Bond dissociation enthalpy by substituent, calculated (isolated molecules, 298.15 K, ±0.02 eV):

| substituent | molecule | product | bond dissociation enthalpy (eV) |
| --- | --- | --- | --- |
| formyl | CC(=O)COCC=O | CC(=O)CO[CH]C=O + [H] | 3.510 |
| acetyl | CC(=O)COCC(C)=O | CC(=O)[CH]OCC(C)=O + [H] | 3.607 |
| 4-pyridyl | CC(=O)COCc1ccncc1 | CC(=O)CO[CH]c1ccncc1 + [H] | 3.625 |
| ethynyl | C#CCOCC(C)=O | C#C[CH]OCC(C)=O + [H] | 3.727 |
| carboxy | CC(=O)COCC(=O)O | CC(=O)CO[CH]C(=O)O + [H] | 3.760 |
| methoxycarbonyl | COC(=O)COCC(C)=O | COC(=O)[CH]OCC(C)=O + [H] | 3.869 |
| cyano | CC(=O)COCC#N | CC(=O)CO[CH]C#N + [H] | 3.870 |
| methylthio | CSCOCC(C)=O | CS[CH]OCC(C)=O + [H] | 4.071 |
| mercapto | CC(=O)COCS | CC(=O)CO[CH]S + [H] | 4.100 |
| amino | CC(=O)COCN | CC(=O)CO[CH]N + [H] | 4.120 |
| methyl | CCOCC(C)=O | C[CH]OCC(C)=O + [H] | 4.144 |
| methylsulfinyl | CC(=O)COCS(C)=O | CC(=O)CO[CH]S(C)=O + [H] | 4.150 |
| methylsulfonyl | CC(=O)COCS(C)(=O)=O | CC(=O)CO[CH]S(C)(=O)=O + [H] | 4.156 |
| ethyl | CCCOCC(C)=O | CC[CH]OCC(C)=O + [H] | 4.159 |
| acetamido | CC(=O)COCNC(C)=O | CC(=O)CO[CH]NC(C)=O + [H] | 4.163 |
| isopropyl | CC(=O)COCC(C)C | CC(=O)CO[CH]C(C)C + [H] | 4.164 |
| chloro | CC(=O)COCCl | CC(=O)CO[CH]Cl + [H] | 4.199 |
| methoxy | COCOCC(C)=O | CO[CH]OCC(C)=O + [H] | 4.215 |
| bromo | CC(=O)COCBr | CC(=O)CO[CH]Br + [H] | 4.225 |
| fluoro | CC(=O)COCF | CC(=O)CO[CH]F + [H] | 4.312 |

| substituent | molecule | product | bond dissociation enthalpy (eV) |
| --- | --- | --- | --- |
| dimethylamino | CC(=O)Oc1ccc(N(C)C)nn1 | CC(=O)Oc1c[c]c(N(C)C)nn1 + [H] | 4.745 |
| phenyl | CC(=O)Oc1ccc(-c2ccccc2)nn1 | CC(=O)Oc1c[c]c(-c2ccccc2)nn1 + [H] | 4.792 |
| amino | CC(=O)Oc1ccc(N)nn1 | CC(=O)Oc1c[c]c(N)nn1 + [H] | 4.825 |
| cyclopropyl | CC(=O)Oc1ccc(C2CC2)nn1 | CC(=O)Oc1c[c]c(C2CC2)nn1 + [H] | 4.840 |
| aminomethyl | CC(=O)Oc1ccc(CN)nn1 | CC(=O)Oc1c[c]c(CN)nn1 + [H] | 4.849 |
| benzyl | CC(=O)Oc1ccc(Cc2ccccc2)nn1 | CC(=O)Oc1c[c]c(Cc2ccccc2)nn1 + [H] | 4.849 |
| H | CC(=O)Oc1cccnn1 | CC(=O)Oc1c[c]cnn1 + [H] | 4.856 |
| hydroxymethyl | CC(=O)Oc1ccc(CO)nn1 | CC(=O)Oc1c[c]c(CO)nn1 + [H] | 4.860 |
| mercapto | CC(=O)Oc1ccc(S)nn1 | CC(=O)Oc1c[c]c(S)nn1 + [H] | 4.862 |
| methylthio | CSc1ccc(OC(C)=O)nn1 | CSc1[c]cc(OC(C)=O)nn1 + [H] | 4.864 |
| acetoxy | CC(=O)Oc1ccc(OC(C)=O)nn1 | CC(=O)Oc1[c]cc(OC(C)=O)nn1 + [H] | 4.906 |
| chloro | CC(=O)Oc1ccc(Cl)nn1 | CC(=O)Oc1c[c]c(Cl)nn1 + [H] | 4.913 |
| methoxy | COc1ccc(OC(C)=O)nn1 | COc1[c]cc(OC(C)=O)nn1 + [H] | 4.916 |
| acetamido | CC(=O)Nc1ccc(OC(C)=O)nn1 | CC(=O)Nc1[c]cc(OC(C)=O)nn1 + [H] | 4.916 |
| trifluoromethyl | CC(=O)Oc1ccc(C(F)(F)F)nn1 | CC(=O)Oc1c[c]c(C(F)(F)F)nn1 + [H] | 4.917 |
| fluoro | CC(=O)Oc1ccc(F)nn1 | CC(=O)Oc1c[c]c(F)nn1 + [H] | 4.932 |
| formyl | CC(=O)Oc1ccc(C=O)nn1 | CC(=O)Oc1c[c]c(C=O)nn1 + [H] | 4.952 |
| nitro | CC(=O)Oc1ccc([N+](=O)[O-])nn1 | CC(=O)Oc1c[c]c([N+](=O)[O-])nn1 + [H] | 4.961 |
| methylsulfonyl | CC(=O)Oc1ccc(S(C)(=O)=O)nn1 | CC(=O)Oc1c[c]c(S(C)(=O)=O)nn1 + [H] | 4.968 |
| carboxy | CC(=O)Oc1ccc(C(=O)O)nn1 | CC(=O)Oc1c[c]c(C(=O)O)nn1 + [H] | 4.993 |

| substituent | molecule | product | bond dissociation enthalpy (eV) |
| --- | --- | --- | --- |
| ethyl | CCc1cnccc1OC(C)=O | CCc1cn[c]cc1OC(C)=O + [H] | 4.676 |
| phenyl | CC(=O)Oc1ccncc1-c1ccccc1 | CC(=O)Oc1c[c]ncc1-c1ccccc1 + [H] | 4.677 |
| tert-butyl | CC(=O)Oc1ccncc1C(C)(C)C | CC(=O)Oc1c[c]ncc1C(C)(C)C + [H] | 4.679 |
| methyl | CC(=O)Oc1ccncc1C | CC(=O)Oc1c[c]ncc1C + [H] | 4.679 |
| dimethylamino | CC(=O)Oc1ccncc1N(C)C | CC(=O)Oc1c[c]ncc1N(C)C + [H] | 4.680 |
| hydroxymethyl | CC(=O)Oc1ccncc1CO | CC(=O)Oc1c[c]ncc1CO + [H] | 4.682 |
| carboxy | CC(=O)Oc1ccncc1C(=O)O | CC(=O)Oc1c[c]ncc1C(=O)O + [H] | 4.683 |
| acetyl | CC(=O)Oc1ccncc1C(C)=O | CC(=O)Oc1c[c]ncc1C(C)=O + [H] | 4.683 |
| acetamido | CC(=O)Nc1cnccc1OC(C)=O | CC(=O)Nc1cn[c]cc1OC(C)=O + [H] | 4.684 |
| aminomethyl | CC(=O)Oc1ccncc1CN | CC(=O)Oc1c[c]ncc1CN + [H] | 4.684 |
| mercapto | CC(=O)Oc1ccncc1S | CC(=O)Oc1c[c]ncc1S + [H] | 4.685 |
| ethynyl | C#Cc1cnccc1OC(C)=O | C#Cc1cn[c]cc1OC(C)=O + [H] | 4.687 |
| trifluoromethyl | CC(=O)Oc1ccncc1C(F)(F)F | CC(=O)Oc1c[c]ncc1C(F)(F)F + [H] | 4.690 |
| methoxy | COc1cnccc1OC(C)=O | COc1cn[c]cc1OC(C)=O + [H] | 4.694 |
| methylsulfonyl | CC(=O)Oc1ccncc1S(C)(=O)=O | CC(=O)Oc1c[c]ncc1S(C)(=O)=O + [H] | 4.694 |
| cyano | CC(=O)Oc1ccncc1C#N | CC(=O)Oc1c[c]ncc1C#N + [H] | 4.696 |
| acetoxy | CC(=O)Oc1ccncc1OC(C)=O | CC(=O)Oc1c[c]ncc1OC(C)=O + [H] | 4.702 |
| chloro | CC(=O)Oc1ccncc1Cl | CC(=O)Oc1c[c]ncc1Cl + [H] | 4.704 |
| amino | CC(=O)Oc1ccncc1N | CC(=O)Oc1c[c]ncc1N + [H] | 4.712 |
| nitro | CC(=O)Oc1ccncc1[N+](=O)[O-] | CC(=O)Oc1c[c]ncc1[N+](=O)[O-] + [H] | 4.713 |